Conformers, computed (gas phase, atoms numbered as in the SMILES, hydrogens last, ±0.004 eV):

O=C(Oc1cccc2ccccc12)c1ncco1

conformer	shape	relative energy (eV)
1	O1-C2-O3-C4 -1°; C2-O3-C4-C5 80°; O1-C2-C14-N15 178°	0.000
2	O1-C2-O3-C4 -2°; C2-O3-C4-C5 63°; O1-C2-C14-N15 -4°	0.033
3	O1-C2-O3-C4 -1°; C2-O3-C4-C5 80°; O1-C2-C14-N15 -2°	0.035
4	O1-C2-O3-C4 -159°; C2-O3-C4-C5 -120°; O1-C2-C14-N15 -148°	0.180
5	O1-C2-O3-C4 -152°; C2-O3-C4-C5 51°; O1-C2-C14-N15 38°	0.209

C=C[C@H]1CC[C@H]2CCC[C@H]2C1

conformer	shape	relative energy (eV)
1	C1-C2-C3-C4 119°; C2 on C3 equatorial; C7 on C6 axial; C9 on C10 equatorial	0.000
2	C1-C2-C3-C4 -121°; C2 on C3 equatorial; C7 on C6 axial; C9 on C10 equatorial	0.013
3	C1-C2-C3-C4 -2°; C2 on C3 equatorial; C7 on C6 axial; C9 on C10 equatorial	0.014
4	C1-C2-C3-C4 13°; C2 on C3 axial; C7 on C6 equatorial; C9 on C10 axial	0.113
5	C1-C2-C3-C4 117°	0.131

C=C[C@H]1CC[C@H]2CCC[C@@H]2C1

conformer	shape	relative energy (eV)
1	C1-C2-C3-C4 9°; C2 on C3 axial; C7 on C6 equatorial; C9 on C10 equatorial	0.000
2	C1-C2-C3-C4 120°; C2 on C3 axial; C7 on C6 equatorial; C9 on C10 equatorial	0.002
3	C1-C2-C3-C4 121°	0.187
4	C1-C2-C3-C4 -128°	0.218